Calculated heats of reaction (gas phase, 298.15 K, machine-learned potential, ±0.6 kcal/mol):

reaction: type; heat of reaction (kcal/mol)
- BrCC=CC1CC=CCC1 → C=CC=CCBr + 1,3-butadiene (C=CC=C): reverse of the Diels-Alder reaction with 1,3-butadiene; 35.9
- C=CCC(Cl)CC(C)(C)C → C=CC=CCC(C)(C)C + hydrogen chloride (Cl): reverse of the addition of hydrogen chloride to the C=C bond; 8.9
- C=CC(O)CCC(N)=O → C=CC=CCC(N)=O + water (O): reverse of the addition of water to the C=C bond; 8.5
- C=CC1CC=CCC1CC1CC1 → C=CC=CCC1CC1 + 1,3-butadiene (C=CC=C): reverse of the Diels-Alder reaction with 1,3-butadiene; 35.0
- CCCC=CC(C)O → C=CC=CCCC + water (O): reverse of the addition of water to the C=C bond; 8.2
- C(=CC1CC=CCC1)CCc1ccccc1 → C=CC=CCCc1ccccc1 + 1,3-butadiene (C=CC=C): reverse of the Diels-Alder reaction with 1,3-butadiene; 35.6
- CC(=O)NCC=CCCO → C=CC=CCNC(C)=O + water (O): reverse of the addition of water to the C=C bond; 7.5
- SCC1C=CCCC1 → C=CC=CCS + ethylene (C=C): reverse of the Diels-Alder reaction with ethylene; 39.0